Calculated proton affinities (gas phase, 298.15 K, ±0.4 kcal/mol)

CC(=O)C(F)F

{"ion_formed": "CC(=[OH+])C(F)F", "atom": "O", "proton_affinity_kcal_per_mol": 179.2}

CSC(C)CN

{"ion_formed": "CSC(C)C[NH3+]", "atom": "N", "proton_affinity_kcal_per_mol": 223.3}
{"ion_formed": "C[SH+]C(C)CN", "atom": "S", "proton_affinity_kcal_per_mol": 210.6}

CC(=O)NC=[O+][O-]

{"ion_formed": "CC(=[OH+])NC=[O+][O-]", "atom": "O", "proton_affinity_kcal_per_mol": 186.4}
{"ion_formed": "CC(=O)NC=[OH+2][O-]", "atom": "O", "proton_affinity_kcal_per_mol": 156.2}

C#CCC#CCCO

{"ion_formed": "C#CCC#CCC[OH2+]", "atom": "O", "proton_affinity_kcal_per_mol": 193.1}